## Conformers, computed (gas phase, atoms numbered as in the SMILES, hydrogens last, from a machine-learned potential, ±0.1 kcal/mol)

### OC/C=C\C=C/C(F)F

conformer: shape | relative energy (kcal/mol)
1: H10-O1-C2-C3 -88°; O1-C2-C3-C4 121°; C3-C4-C5-C6 -65°; C5-C6-C7-F8 -139° | 0.00
2: H10-O1-C2-C3 58°; O1-C2-C3-C4 105°; C3-C4-C5-C6 177°; C5-C6-C7-F8 120° | 0.49
3: H10-O1-C2-C3 -62°; O1-C2-C3-C4 131°; C3-C4-C5-C6 55°; C5-C6-C7-F8 127° | 0.55
4: H10-O1-C2-C3 56°; O1-C2-C3-C4 -123°; C3-C4-C5-C6 -178°; C5-C6-C7-F8 58° | 0.59
5: H10-O1-C2-C3 176°; O1-C2-C3-C4 136°; C3-C4-C5-C6 55°; C5-C6-C7-F8 -116° | 0.88

### OC/C=C\C=C\C1CCC1

1: H11-O1-C2-C3 -54°; O1-C2-C3-C4 120°; C3-C4-C5-C6 180°; C5-C6-C7-C8 -127° | 0.00
2: H11-O1-C2-C3 54°; O1-C2-C3-C4 -121°; C3-C4-C5-C6 -179°; C5-C6-C7-C8 133° | 1.05
3: H11-O1-C2-C3 -171°; O1-C2-C3-C4 -131°; C3-C4-C5-C6 -179°; C5-C6-C7-C8 -129° | 1.21
4: H11-O1-C2-C3 -172°; O1-C2-C3-C4 -130°; C3-C4-C5-C6 -180°; C5-C6-C7-C8 130° | 2.27
5: H11-O1-C2-C3 -53°; O1-C2-C3-C4 119°; C3-C4-C5-C6 180°; C5-C6-C7-C8 -50° | 3.63

### OC/C=C\C=C/CO

1: H9-O1-C2-C3 88°; O1-C2-C3-C4 -115°; C3-C4-C5-C6 66°; C5-C6-C7-O8 -102°; C6-C7-O8-H18 -55°; hydrogen bond O1-H···O8 1.91 Å | 0.00
2: H9-O1-C2-C3 -57°; O1-C2-C3-C4 121°; C3-C4-C5-C6 180°; C5-C6-C7-O8 -121°; C6-C7-O8-H18 56° | 0.22
3: H9-O1-C2-C3 55°; O1-C2-C3-C4 -121°; C3-C4-C5-C6 -178°; C5-C6-C7-O8 -120°; C6-C7-O8-H18 55° | 0.23
4: H9-O1-C2-C3 31°; O1-C2-C3-C4 10°; C3-C4-C5-C6 57°; C5-C6-C7-O8 -117°; C6-C7-O8-H18 63°; hydrogen bond O8-H···O1 1.95 Å | 0.40
5: H9-O1-C2-C3 56°; O1-C2-C3-C4 -120°; C3-C4-C5-C6 -176°; C5-C6-C7-O8 -137°; C6-C7-O8-H18 -172° | 1.12